Geometry (calculated, isolated molecules, Å, at the energy minimum)

CCO[C@@H]1[C@@H](N(C)C)CCC[C@@]1(F)SC, C11H22FNOS

37
C11H22FNOS
H -0.9062 0.1226 -1.5133
C 1.8935 1.8520 -0.9431
H 2.0311 2.9127 -0.7333
H 0.4477 1.8838 1.4471
C 0.5314 -2.7038 -0.6311
H -0.9429 2.7454 3.3362
H 1.5465 -2.7086 -0.2255
H -2.0855 1.4178 3.0917
H 0.1615 -3.7280 -0.6073
C 0.1203 0.1699 -1.1419
H -1.1090 2.1622 -2.3408
H 2.0380 -0.6643 -1.6789
C 1.0064 -0.6969 -2.0407
C -1.6899 -1.9075 2.7826
H 1.0652 -0.3554 0.7381
H -2.5127 -1.7826 2.0865
C -0.2561 1.2372 1.9752
H 0.4282 1.9863 -3.2151
N 0.4765 1.5894 -1.1129
H 0.2940 0.6725 2.7387
H -1.9711 -2.6245 3.5506
H 0.1644 3.3689 -2.1455
H 1.0109 -0.2888 -3.0528
H 1.1798 -2.7534 -2.6784
O -0.8537 0.3336 1.0610
C -0.3469 -1.8661 0.2848
H 2.4944 1.6042 -1.8294
H 2.2891 1.2910 -0.0972
C 0.0682 -0.3926 0.2843
F -1.6508 -1.9309 -0.2032
H -1.8710 2.6364 1.8325
H -0.4739 -2.2046 -2.4603
C -1.3569 2.0591 2.5985
C -0.0324 2.3042 -2.2675
S -0.2849 -2.6423 1.9213
H -1.4372 -0.9559 3.2362
C 0.5340 -2.1430 -2.0469

Rotational constants (GHz): 0.663, 0.476, 0.323

CCO[C@@H]1[C@H](N(C)C)CCC[C@]1(F)SC, C11H22FNOS

37
C11H22FNOS
C -0.5249 1.2746 -0.4893
C 0.1033 2.1966 1.7330
C -2.0321 -1.1527 -1.1997
C 1.0937 -1.2258 1.4690
H 1.7837 3.5724 0.2757
C 0.7221 -1.6870 2.8562
F -0.3293 -0.4549 -2.6959
H 2.2012 1.8691 0.0691
H -3.7433 0.1181 -0.9491
H -0.8890 1.9246 2.0803
C -2.0117 1.1541 -0.1790
H 1.4411 -2.0681 0.8657
H -2.1722 -1.6426 -0.2353
H 2.2656 -3.3328 -2.2908
H 2.4238 -1.9165 -1.2417
S 0.1431 -2.7205 -1.4947
C 1.8281 -2.3722 -2.0298
H -2.6240 0.6642 -2.1854
H 1.8926 -0.4756 1.5093
H 1.1939 -0.0415 -0.6435
C -0.5374 -1.0489 -1.4432
H 1.4461 2.7698 -1.2624
H -0.4336 1.5932 -1.5309
N 0.1206 2.3259 0.2871
H 0.3662 -0.8496 3.4542
H -2.4553 2.1494 -0.2094
H -0.0668 -2.4347 2.8033
H -2.1521 0.7538 0.8260
C -2.6852 0.2274 -1.1870
H 0.8149 1.4534 2.1158
H 1.5867 -2.1274 3.3509
H -2.4663 -1.7879 -1.9715
C 0.1274 -0.1202 -0.4132
H 1.8158 -1.7362 -2.9106
O -0.0641 -0.6537 0.8819
H 0.3633 3.1632 2.1658
C 1.4539 2.6392 -0.1808

Rotational constants (GHz): 0.639, 0.460, 0.378

CCO[C@@H]1[C@@H](O)[C@@H](NC)SN1C(F)F, C7H14F2N2O2S

28
C7H14F2N2O2S
H 1.3608 -1.6849 1.7135
H -1.2345 -1.4263 -3.6336
C -0.1047 0.1995 -0.6724
N 0.6454 -1.3384 2.3422
H 0.3847 -1.5478 -2.9474
H -0.7020 -2.2522 1.1401
N 0.5283 1.4615 -0.2325
C -0.4265 0.4541 -2.9916
H 0.1684 -0.8786 -4.5661
F 0.3642 3.6895 0.0944
H 2.0008 -0.3908 3.7042
O -0.9258 -1.8192 0.3048
C 1.2123 -1.1497 3.6736
C -0.3496 2.5731 -0.1376
H -1.7693 0.0260 0.6539
C -0.2662 -0.9348 -3.5686
S 1.3578 1.0739 1.2110
H 0.4199 -0.8493 4.3561
F -1.2390 2.4732 0.9023
O -1.0204 0.4079 -1.6900
H 1.6248 -2.0926 4.0236
C -0.7894 -0.4392 0.5362
H 0.5290 0.9812 -2.9363
H -0.5281 0.3347 2.5624
H -0.9241 2.6765 -1.0516
H -1.1059 1.0483 -3.5998
C 0.0746 -0.1397 1.7912
H 0.7145 -0.4560 -0.9821

Rotational constants (GHz): 0.716, 0.524, 0.359

CCO[C@@H]1[C@H](O)[C@@H](NC)SN1C(F)F, C7H14F2N2O2S

28
C7H14F2N2O2S
H 0.6577 -2.1222 -1.0895
H -0.4294 2.5507 1.8863
C -0.0671 -1.1862 0.4101
H 2.8764 0.8483 -1.2890
H 1.5046 1.9187 -1.6159
C 2.1017 0.7103 -3.3018
C -2.5521 -1.0239 2.2994
F 1.5413 2.2090 1.7559
O 0.3802 -2.3676 -0.2004
C 1.9241 0.9332 -1.8219
F 0.1611 0.8143 2.6669
H 1.1431 0.7806 -3.8116
H -0.0004 -1.3374 1.4846
C 0.2710 1.7509 1.6684
H -1.7292 -1.2239 -0.9520
H -1.6237 -1.2201 2.8304
H -3.3457 -1.5657 2.8077
H 2.5295 -0.2712 -3.4972
O 1.0312 -0.0640 -1.3320
H 2.7684 1.4664 -3.7131
H -3.3810 -1.5446 0.5086
H -2.7543 0.0498 2.3603
H 1.7408 0.0334 0.5982
C 0.7998 0.0188 0.0413
C -1.5358 -0.8681 0.0573
S -1.6010 0.9929 -0.0587
N 0.0552 1.2310 0.3746
N -2.4666 -1.5135 0.9328

Rotational constants (GHz): 0.753, 0.518, 0.396

CCO[C@@H]1[C@H](O)[C@H](NC)SN1C(F)F, C7H14F2N2O2S

28
C7H14F2N2O2S
S -1.0943 -1.7035 0.3767
H 0.8149 1.4269 -2.5966
O -0.5655 2.0671 1.3915
C -1.1125 0.9189 0.8198
H 2.0176 -1.2394 3.2682
H -2.1998 1.0224 0.8300
H 0.2492 1.7775 1.8253
C 2.6945 0.5765 -1.9597
H -1.1133 1.4210 -1.3097
H 3.0536 -0.2865 -1.4017
H 3.0502 1.4810 -1.4702
H 0.8269 -2.3486 2.5665
N 0.6258 -0.2880 2.0403
H 0.8161 -0.3419 -2.5033
C -2.6032 -0.6076 -1.4767
H -3.3599 -0.2909 -0.7548
C -0.7360 -0.3564 1.5868
H -1.3831 -0.4934 2.4510
F -2.9340 -1.8411 -1.9027
C 0.9750 -1.3444 2.9792
C -0.7021 0.6695 -0.6331
F -2.6591 0.2233 -2.5423
H 3.1152 0.5350 -2.9629
H 0.3628 -1.2445 3.8744
C 1.1889 0.5680 -2.0309
N -1.2536 -0.6385 -0.9997
H 1.2368 -0.3078 1.2317
O 0.6889 0.6456 -0.6971

Rotational constants (GHz): 0.694, 0.504, 0.395